## Enthalpies of isomers (computed, gas phase, 298.15 K, machine-learned potential, ±0.3 kcal/mol)

### C14H12ClN

| isomer | relative enthalpy (kcal/mol) |
| --- | --- |
| Nc1ccc(/C=C\c2ccc(Cl)cc2)cc1 | 2.9 |
| Nc1ccc(/C=C/c2ccc(Cl)cc2)cc1 | 0.0 |

### C16H28N2O

| isomer | relative enthalpy (kcal/mol) |
| --- | --- |
| C[C@@H]([C@@H]1C[C@@H]2NCC[C@H]2N1)[C@@]12CCCC[C@H]1CCO2 | 20.0 |
| C[C@@H]([C@@H]1C[C@@H]2NCC[C@@H]2N1)[C@]12CCCC[C@@H]1CCO2 | 8.4 |
| C[C@@H]([C@@H]1C[C@@H]2NCC[C@@H]2N1)[C@@]12CCCC[C@@H]1CCO2 | 0.0 |
| C[C@@H]([C@@H]1C[C@@H]2NCC[C@@H]2N1)[C@@]12CCCC[C@H]1CCO2 | 8.3 |

### C8H10O2

| isomer | relative enthalpy (kcal/mol) |
| --- | --- |
| C#CC[C@@H]1CC[C@H](O)C1=O | 0.5 |
| C#CC[C@@H]1CC[C@@H](O)C1=O | 0.0 |

### C13H21FN2

| isomer | relative enthalpy (kcal/mol) |
| --- | --- |
| C[C@@H](c1ccccc1)[C@](F)(NN)C(C)(C)C | 0.0 |
| C[C@@H](c1ccccc1)[C@@](F)(NN)C(C)(C)C | 0.3 |